Bond lengths and angles (computed, isolated molecules, atoms numbered as in the SMILES, hydrogens last)

O=C[C@H]1[C@@H](F)CC[C@H]1[N+](=O)[O-]

bond: length (Å)
O1=C2: 1.206
C2-C3: 1.515
C3-C4: 1.535
C4-F5: 1.383
C4-C6: 1.521
C6-C7: 1.542
C7-C8: 1.535
C8-N9: 1.501
N9=O10: 1.217
N9-O11: 1.222
C8-C3: 1.523

angle: value (degrees)
O1-C2-C3: 122.9
C2-C3-C4: 109.1
C2-C3-C8: 112.6
C4-C3-C8: 99.9
C3-C4-F5: 111.5
C3-C4-C6: 104.8
F5-C4-C6: 112.2
C4-C6-C7: 105.0
C6-C7-C8: 104.8
C7-C8-N9: 113.9
C7-C8-C3: 107.2
N9-C8-C3: 112.5
C8-N9-O10: 117.6
C8-N9-O11: 116.6

O=C[C@@H]1[C@@H](F)CC[C@H]1[N+](=O)[O-]

bond: length (Å)
O1=C2: 1.205
C2-C3: 1.511
C3-C4: 1.535
C4-F5: 1.391
C4-C6: 1.516
C6-C7: 1.528
C7-C8: 1.527
C8-N9: 1.501
N9=O10: 1.219
N9-O11: 1.221
C8-C3: 1.531

angle: value (degrees)
O1-C2-C3: 124.4
C2-C3-C4: 109.9
C2-C3-C8: 112.9
C4-C3-C8: 105.2
C3-C4-F5: 108.5
C3-C4-C6: 104.4
F5-C4-C6: 109.0
C4-C6-C7: 103.1
C6-C7-C8: 102.4
C7-C8-N9: 112.8
C7-C8-C3: 107.1
N9-C8-C3: 112.3
C8-N9-O10: 117.1
C8-N9-O11: 117.6

CO/C(CCCO)=N/CCO

bond: length (Å)
C1-O2: 1.423
O2-C3: 1.347
C3-C4: 1.504
C4-C5: 1.531
C5-C6: 1.519
C6-O7: 1.417
C3=N8: 1.269
N8-C9: 1.449
C9-C10: 1.517
C10-O11: 1.422

angle: value (degrees)
C1-O2-C3: 116.1
O2-C3-C4: 109.3
O2-C3-N8: 120.3
C4-C3-N8: 130.4
C3-C4-C5: 113.9
C4-C5-C6: 114.5
C5-C6-O7: 111.3
C3-N8-C9: 120.5
N8-C9-C10: 107.7
C9-C10-O11: 110.5